**Computed proton affinities (gas phase, 298.15 K, ±2 kJ/mol)**

**COC(N)C(=O)NCC(C)(C)C**

ion formed: atom, proton affinity (kJ/mol)
COC(N)C(=[OH+])NCC(C)(C)C: O, 941
COC([NH3+])C(=O)NCC(C)(C)C: N, 929

**COC(N)C(=O)NCC(C)=O**

COC(N)C(=[OH+])NCC(C)=O: O, 938
COC([NH3+])C(=O)NCC(C)=O: N, 935

**COC(N)C(=O)NCC1CC1**

COC(N)C(=[OH+])NCC1CC1: O, 941
COC([NH3+])C(=O)NCC1CC1: N, 929

**COC(N)C(=O)NCCl**

COC([NH3+])C(=O)NCCl: N, 901
COC(N)C(=[OH+])NCCl: O, 895
C[OH+]C(N)C(=O)NCCl: O, 851

**COC(N)C(=O)NCF**

COC([NH3+])C(=O)NCF: N, 900
COC(N)C(=[OH+])NCF: O, 891
C[OH+]C(N)C(=O)NCF: O, 854

**COC(N)C(=O)NCNC(C)=O**

COC(N)C(=[OH+])NCNC(C)=O: O, 944
COC([NH3+])C(=O)NCNC(C)=O: N, 941
COC(N)C(=O)NCNC(C)=[OH+]: O, 940
C[OH+]C(N)C(=O)NCNC(C)=O: O, 899